Calculated dissociation curves of [SiH3]CP and methane, C, P···C (gas phase, molecules kept rigid in the shapes that they have in contact, zero with the same shapes far apart, from a machine-learned potential, ±0.1 kcal/mol):

| distance (Å) | interaction energy (kcal/mol) |
| --- | --- |
| 3.49 | -0.6 |
| 3.69 | -1.3 |
| 3.89 | -1.4 |
| 4.09 | -1.3 |
| 4.29 | -1.1 |
| 4.59 | -0.9 |
| 4.89 | -0.6 |
| 5.39 | -0.4 |
| 5.89 | -0.2 |
| 6.89 | -0.1 |
| 7.89 | 0.0 |
| 9.89 | 0.0 |